A relaxed molecule, computed positions (Å). Atoms in the order of the SMILES, hydrogens last

## CC/C(=N\CC(=O)OC)OC

24
CC/C(=N\CC(=O)OC)OC
C -2.172 1.355 -0.022
C -1.823 -0.130 0.002
C -0.823 -0.463 1.072
N 0.327 -0.994 0.985
C 0.848 -1.337 -0.314
C 1.330 -0.134 -1.097
O 1.023 1.010 -0.893
O 2.142 -0.522 -2.094
C 2.610 0.546 -2.925
O -1.312 -0.130 2.281
C -0.458 -0.391 3.392
H -2.899 1.556 -0.807
H -1.280 1.947 -0.215
H -2.599 1.663 0.930
H -2.720 -0.719 0.202
H -1.438 -0.436 -0.968
H 0.128 -1.857 -0.954
H 1.694 -2.010 -0.192
H 3.187 1.255 -2.337
H 1.772 1.063 -3.385
H 3.233 0.076 -3.678
H -1.012 -0.061 4.264
H 0.473 0.162 3.294
H -0.229 -1.451 3.457

Bonds of each atom but hydrogen, with their lengths:
C1: C2 1.526, H12 1.089, H13 1.088, H14 1.088
C2: C1 1.526, C3 1.502, H15 1.092, H16 1.088
C3: C2 1.502, N4 1.270, O10 1.346
N4: C3 1.270, C5 1.441
C5: N4 1.441, C6 1.514, H17 1.095, H18 1.088
C6: C5 1.514, O7 1.202, O8 1.343
O7: C6 1.202
O8: C6 1.343, C9 1.432
C9: O8 1.432, H19 1.087, H20 1.087, H21 1.084
O10: C3 1.346, C11 1.425
C11: O10 1.425, H22 1.085, H23 1.087, H24 1.086

C3=N4 E: O10 and C5 on opposite sides